Geometry, computed (gas phase, Å, at the energy minimum):

20
C8H8FNO2
N -1.07 0.58 2.85
H -0.96 -2.17 -3.18
C 0.50 0.67 -2.04
H 0.92 1.61 -2.38
F -1.06 2.38 1.59
C -0.55 -1.72 -1.12
H 1.58 1.97 1.94
H 1.39 0.21 1.82
H -0.01 -0.03 -3.99
C -0.42 1.31 2.03
C -0.02 -0.25 -2.94
C -0.55 -1.45 -2.48
C 0.98 1.17 1.51
C -0.03 -0.81 -0.21
H -0.91 -1.00 3.81
H -0.05 -1.04 0.85
C 0.50 0.39 -0.68
O -0.30 -0.53 3.24
O 1.04 1.36 0.12
H -0.97 -2.65 -0.75
SMILES: O/N=C(/F)COc1ccccc1

20
C8H8FNO2
H 0.25 2.53 1.60
N -0.10 0.79 -2.85
C -0.20 -0.39 -2.39
C 0.41 0.68 0.54
C -0.42 -0.51 2.92
F -1.28 -1.14 -2.57
C 0.91 -1.04 -1.65
H -0.75 -0.98 3.84
C 0.26 -0.70 0.62
H -0.48 1.49 3.72
C 0.14 1.46 1.67
C -0.28 0.88 2.85
H 0.71 1.17 -0.38
O -1.23 1.17 -3.56
H -0.27 -2.37 1.84
C -0.16 -1.29 1.81
O 0.51 -1.57 -0.41
H 1.26 -1.90 -2.22
H 1.73 -0.33 -1.55
H -1.01 2.06 -3.83
SMILES: O/N=C(\F)COc1ccccc1